**Computed reaction energies (isolated molecules, 298.15 K, ±0.9 kcal/mol)**

| reaction | type | ΔH (kcal/mol) | ΔG (kcal/mol) |
| --- | --- | --- | --- |
| CC(=O)Oc1cccc(S(=O)(=O)NCS)c1 + chlorine (ClCl) -> CC(=O)Oc1ccc(Cl)c(S(=O)(=O)NCS)c1 + hydrogen chloride (Cl) | chlorination of the aromatic ring | -25.9 | -25.4 |
| CC(=O)Oc1cccc(S(=O)(=O)NCS)c1 + chlorine (ClCl) -> CC(=O)Oc1cccc(S(=O)(=O)NC(S)Cl)c1 + hydrogen chloride (Cl) | chlorination of a saturated carbon | -27.3 | -26.4 |
| CC(=O)Oc1cccc(S(=O)(=O)NCS)c1 + chlorine (ClCl) -> CC(=O)Oc1cc(Cl)cc(S(=O)(=O)NCS)c1 + hydrogen chloride (Cl) | chlorination of the aromatic ring | -28.4 | -27.8 |
| CC(=O)Oc1cccc(S(=O)(=O)NCS)c1 + methane (C) -> ethane (CC) + O=COc1cccc(S(=O)(=O)NCS)c1 | exchange of groups with methane | 10.8 | 10.2 |